## Bonds broken and formed, computed (gas phase, 298.15 K, bond dissociation enthalpies in kJ/mol, ±2 kJ/mol)

OCOc1cccc(S)c1 + [H][H] -> OCO + Sc1ccccc1: ΔH -57 kJ/mol
  broken: O-C in OCOc1cccc(S)c1 418, H-H in [H][H] 435
  formed: O-H in OCO 439, C-H in Sc1ccccc1 471

OCc1cccc(OCS)c1 + BrBr -> SCOc1cccc(Br)c1 + OCBr: ΔH -22 kJ/mol
  broken: C-C in OCc1cccc(OCS)c1 416, Br-Br in BrBr 192
  formed: C-Br in SCOc1cccc(Br)c1 343, C-Br in OCBr 287